## Computed reaction enthalpies from bond strengths (gas phase, 298.15 K, bond dissociation enthalpies in kJ/mol, machine-learned potential, ±2 kJ/mol)

NS(=O)(=O)c1nnon1 + chloromethane, CCl -> CS(N)(=O)=O + Clc1nnon1: ΔH -35.2 kJ/mol
  broken: S-C in NS(=O)(=O)c1nnon1 352.7, C-Cl in chloromethane, CCl 349.7
  formed: S-C in CS(N)(=O)=O 315.8, C-Cl in Clc1nnon1 421.8